Enthalpies of homolysis (calculated, isolated molecules, 298.15 K, ±0.5 kcal/mol)

**CSc1ccc(B(O)O)s1**

bond: radicals formed | enthalpy of homolysis (kcal/mol)
- C-S: [CH3] + OB(O)c1ccc([S])s1 | 62.1
- C-S: C[S] + OB(O)c1cc[c]s1 | 90.3
- C-H: [CH2]Sc1ccc(B(O)O)s1 + [H] | 94.3
- C-H: CSc1c[c]c(B(O)O)s1 + [H] | 113.3
- C-H: CSc1[c]cc(B(O)O)s1 + [H] | 116.0
- O-H: CSc1ccc(B([O])O)s1 + [H] | 116.2
- C-B: CSc1cc[c]s1 + O[B]O | 124.6
- B-O: CSc1ccc([B]O)s1 + [OH] | 148.5

**CSc1ccc(C(C)=O)s1**

- C-S: [CH3] + CC(=O)c1ccc([S])s1 | 63.1
- C-C: CSc1ccc([C]=O)s1 + [CH3] | 84.8
- C-S: C[S] + CC(=O)c1cc[c]s1 | 90.6
- C-H: [CH2]Sc1ccc(C(C)=O)s1 + [H] | 94.5
- C-H: [CH2]C(=O)c1ccc(SC)s1 + [H] | 96.7
- C-C: CSc1cc[c]s1 + C[C]=O | 103.1
- C-H: CSc1c[c]c(C(C)=O)s1 + [H] | 114.9
- C-H: CSc1[c]cc(C(C)=O)s1 + [H] | 116.2

**CSc1ccc(NC(C)=O)s1**

- C-S: [CH3] + CC(=O)Nc1ccc([S])s1 | 59.4
- C-N: CSc1ccc([NH])s1 + C[C]=O | 73.5
- N-H: CSc1ccc([N]C(C)=O)s1 + [H] | 81.6
- C-C: CSc1ccc(N[C]=O)s1 + [CH3] | 90.0
- C-S: C[S] + CC(=O)Nc1cc[c]s1 | 91.4
- C-H: [CH2]Sc1ccc(NC(C)=O)s1 + [H] | 94.7
- C-H: [CH2]C(=O)Nc1ccc(SC)s1 + [H] | 97.6
- C-N: CSc1cc[c]s1 + CC([NH])=O | 111.8
- C-H: CSc1c[c]c(NC(C)=O)s1 + [H] | 115.7
- C-H: CSc1[c]cc(NC(C)=O)s1 + [H] | 115.9

**CSc1ccc(S(C)(=O)=O)s1**

- C-S: [CH3] + CS(=O)(=O)c1ccc([S])s1 | 63.8
- C-S: CSc1ccc([S](=O)=O)s1 + [CH3] | 72.6
- C-S: CSc1cc[c]s1 + C[S](=O)=O | 85.0
- C-S: C[S] + CS(=O)(=O)c1cc[c]s1 | 90.6
- C-H: [CH2]Sc1ccc(S(C)(=O)=O)s1 + [H] | 94.6
- C-H: [CH2]S(=O)(=O)c1ccc(SC)s1 + [H] | 104.0
- C-H: CSc1[c]cc(S(C)(=O)=O)s1 + [H] | 116.4
- C-H: CSc1c[c]c(S(C)(=O)=O)s1 + [H] | 116.9

**CSc1ccc(S)s1**

- C-S: [CH3] + [S]c1ccc(S)s1 | 60.8
- S-H: CSc1ccc([S])s1 + [H] | 72.1
- C-S: C[S] + Sc1cc[c]s1 | 90.1
- C-S: CSc1cc[c]s1 + [SH] | 90.8
- C-H: [CH2]Sc1ccc(S)s1 + [H] | 94.5
- C-H: CSc1[c]cc(S)s1 + [H] | 115.9
- C-H: CSc1c[c]c(S)s1 + [H] | 116.0

**C[Si](C)(C)c1ccc(-c2ccc(Cl)cc2)s1**

- C-Si: [CH3] + C[Si](C)c1ccc(-c2ccc(Cl)cc2)s1 | 91.4
- C-Cl: C[Si](C)(C)c1ccc(-c2cc[c]cc2)s1 + [Cl] | 97.2
- C-H: [CH2][Si](C)(C)c1ccc(-c2ccc(Cl)cc2)s1 + [H] | 101.6
- C-Si: C[Si](C)C + Clc1ccc(-c2cc[c]s2)cc1 | 112.7
- C-H: C[Si](C)(C)c1ccc(-c2[c]cc(Cl)cc2)s1 + [H] | 112.8
- C-H: C[Si](C)(C)c1[c]cc(-c2ccc(Cl)cc2)s1 + [H] | 114.0
- C-H: C[Si](C)(C)c1ccc(-c2c[c]c(Cl)cc2)s1 + [H] | 114.3
- C-H: C[Si](C)(C)c1c[c]c(-c2ccc(Cl)cc2)s1 + [H] | 114.6
- C-C: C[Si](C)(C)c1cc[c]s1 + Clc1cc[c]cc1 | 123.7

**C[Si](C)(C)c1ccc(N)s1**

- N-H: C[Si](C)(C)c1ccc([NH])s1 + [H] | 81.1
- C-Si: [CH3] + C[Si](C)c1ccc(N)s1 | 91.3
- C-H: [CH2][Si](C)(C)c1ccc(N)s1 + [H] | 101.3
- C-N: C[Si](C)(C)c1cc[c]s1 + [NH2] | 104.7
- C-Si: C[Si](C)C + Nc1cc[c]s1 | 112.9
- C-H: C[Si](C)(C)c1[c]cc(N)s1 + [H] | 113.5
- C-H: C[Si](C)(C)c1c[c]c(N)s1 + [H] | 115.7

**C[Si](C)(C)c1cccs1**

- C-Si: [CH3] + C[Si](C)c1cccs1 | 91.6
- C-H: [CH2][Si](C)(C)c1cccs1 + [H] | 101.5
- C-Si: C[Si](C)C + [c]1cccs1 | 112.5
- C-H: C[Si](C)(C)c1[c]ccs1 + [H] | 114.1
- C-H: C[Si](C)(C)c1c[c]cs1 + [H] | 115.2
- C-H: C[Si](C)(C)c1cc[c]s1 + [H] | 117.2